## Reaction enthalpies from bond strengths, calculated (isolated molecules, 298.15 K, bond dissociation enthalpies in kcal/mol, ±0.5 kcal/mol)

C=COC(C=C)C(F)F + OO -> C=CC(O)C(F)F + C=COO: ΔH -3.0 kcal/mol
  broken: C-O in C=COC(C=C)C(F)F 51.1, O-O in OO 50.1
  formed: C-O in C=CC(O)C(F)F 82.4, O-O in C=COO 21.8

COC(=O)C1CN(N)CCO1 + C -> CC1CN(N)CCO1 + COC=O: ΔH 3.8 kcal/mol
  broken: C-C in COC(=O)C1CN(N)CCO1 88.0, C-H in C 104.7
  formed: C-C in CC1CN(N)CCO1 89.5, C-H in COC=O 99.4